Conformers, computed (isolated molecules, atoms numbered as in the SMILES, hydrogens last, ±0.4 kJ/mol)

**CS(=O)(=O)[C@@H]1C(=O)NC(=O)[C@H]1[C@@H]1CO1**

conformer: shape | ΔE (kJ/mol)
- 1: C1-S2-C5-C6 -64°; C9-C11-C12-C13 159° | 0.00
- 2: C1-S2-C5-C6 -68°; C9-C11-C12-C13 -103° | 14.05
- 3: C1-S2-C5-C6 41°; C9-C11-C12-C13 156° | 17.18
- 4: C1-S2-C5-C6 -66°; C9-C11-C12-C13 19° | 20.97

**CS(=O)(=O)[C@@H]1C(=O)NC(=O)[C@H]1[C@H]1CO1**

- 1: C1-S2-C5-C6 -66°; C9-C11-C12-C13 -21° | 0.00
- 2: C1-S2-C5-C6 -69°; C9-C11-C12-C13 80° | 6.34
- 3: C1-S2-C5-C6 -65°; C9-C11-C12-C13 -157° | 10.92
- 4: C1-S2-C5-C6 40°; C9-C11-C12-C13 -20° | 17.07
- 5: C1-S2-C5-C6 -178°; C9-C11-C12-C13 86° | 20.32

**CS(=O)(=O)[C@@H]1C(=O)NC(=O)[C@H]1O**

- 1: C1-S2-C5-C6 -67°; C9-C11-O12-H19 -58° | 0.00
- 2: C1-S2-C5-C6 178°; C9-C11-O12-H19 -37° | 12.26
- 3: C1-S2-C5-C6 37°; C9-C11-O12-H19 -52° | 17.40

**CS(=O)(=O)[C@@H]1C(=O)NC(=O)[C@@H]1c1ccc(F)cc1**

- 1: C1-S2-C5-C6 -61°; C9-C11-C12-C13 -34° | 0.00
- 2: C1-S2-C5-C6 49°; C9-C11-C12-C13 -33° | 8.26
- 3: C1-S2-C5-C6 -172°; C9-C11-C12-C13 -30° | 9.05
- 4: C1-S2-C5-C6 61°; C9-C11-C12-C13 -18° | 21.45
- 5: C1-S2-C5-C6 169°; C9-C11-C12-C13 115° | 22.09

**CS(=O)(=O)[C@@H]1C(=O)NC(=O)[C@H]1c1ccc(F)cc1**

- 1: C1-S2-C5-C6 -66°; C9-C11-C12-C13 9° | 0.00
- 2: C1-S2-C5-C6 -67°; C9-C11-C12-C13 -161° | 0.03
- 3: C1-S2-C5-C6 39°; C9-C11-C12-C13 29° | 17.20
- 4: C1-S2-C5-C6 -176°; C9-C11-C12-C13 72° | 21.73

**CS(=O)(=O)[C@@H]1C(=O)NC(=O)[C@@H]1c1ccncc1**

- 1: C1-S2-C5-C6 -61°; C9-C11-C12-C13 -32° | 0.00
- 2: C1-S2-C5-C6 48°; C9-C11-C12-C13 149° | 8.86
- 3: C1-S2-C5-C6 -171°; C9-C11-C12-C13 153° | 9.86
- 4: C1-S2-C5-C6 59°; C9-C11-C12-C13 160° | 21.18